Electron affinities of radicals (computed, isolated molecules, 298.15 K, ±0.02 eV)

{"radical": "CCNc1cccc(C[NH])c1", "anion": "CCNc1cccc(C[NH-])c1", "electron_affinity_ev": 0.910}
{"radical": "[NH]CC1=CC1CCl", "anion": "[NH-]CC1=CC1CCl", "electron_affinity_ev": 1.343}
{"radical": "CC[N]c1cccc(CN)c1", "anion": "CC[N-]c1cccc(CN)c1", "electron_affinity_ev": 1.779}
{"radical": "NC1CC(Cc2ccccc2)CC[C]1C(=O)O", "anion": "NC1CC(Cc2ccccc2)CC[C-]1C(=O)O", "electron_affinity_ev": 1.813}
{"radical": "CS[C]1CC(C=O)CCC1=O", "anion": "CS[C-]1CC(C=O)CCC1=O", "electron_affinity_ev": 1.961}
{"radical": "CSC1CC(C=O)C[CH]C1=O", "anion": "CSC1CC(C=O)C[CH-]C1=O", "electron_affinity_ev": 2.020}
{"radical": "CSC1C[C](C=O)CCC1=O", "anion": "CSC1C[C-](C=O)CCC1=O", "electron_affinity_ev": 2.109}
{"radical": "[CH2]S(=O)(=O)C=CCC=C", "anion": "C=CCC=CS([CH2-])(=O)=O", "electron_affinity_ev": 2.297}
{"radical": "N#Cc1ccc(C[C](C=O)c2cccs2)cc1", "anion": "N#Cc1ccc(C[C-](C=O)c2cccs2)cc1", "electron_affinity_ev": 2.470}
{"radical": "O=C([CH]CO)OO", "anion": "O=C([CH-]CO)OO", "electron_affinity_ev": 2.484}
{"radical": "CC(C[S])[N+](=O)[O-]", "anion": "CC(C[S-])[N+](=O)[O-]", "electron_affinity_ev": 2.672}
{"radical": "[NH]c1ccc([N+](=O)[O-])o1", "anion": "[NH-]c1ccc([N+](=O)[O-])o1", "electron_affinity_ev": 2.681}
{"radical": "[O]OC(=O)CCO", "anion": "O=C(CCO)O[O-]", "electron_affinity_ev": 2.725}
{"radical": "Cc1c(C([NH])=O)cccc1-c1ccccc1", "anion": "Cc1c(C([NH-])=O)cccc1-c1ccccc1", "electron_affinity_ev": 3.058}
{"radical": "NC1CC(Cc2ccccc2)CCC1C([O])=O", "anion": "NC1CC(Cc2ccccc2)CCC1C(=O)[O-]", "electron_affinity_ev": 3.680}
{"radical": "NS(=O)(=O)c1cc2cncnc2c(Cc2ccsn2)c1[S]", "anion": "NS(=O)(=O)c1cc2cncnc2c(Cc2ccsn2)c1[S-]", "electron_affinity_ev": 3.737}
{"radical": "[NH]S(=O)(=O)c1cc2cncnc2c(Cc2ccsn2)c1S", "anion": "[NH-]S(=O)(=O)c1cc2cncnc2c(Cc2ccsn2)c1S", "electron_affinity_ev": 4.039}